## Reaction thermochemistry, calculated (isolated molecules, 298.15 K, machine-learned potential, ±2 kJ/mol)

| reaction | type | reaction enthalpy (kJ/mol) | Gibbs energy of reaction (kJ/mol) | log10 K |
| --- | --- | --- | --- | --- |
| CC(=N)OC[SiH3] + chlorine, ClCl → N=C(CCl)OC[SiH3] + hydrogen chloride, Cl | chlorination of a saturated carbon | -108.4 | -105.3 | 18.4 |
| CC(=N)OC[SiH3] + methane, C → ethane, CC + N=COC[SiH3] | exchange of groups with methane | 36.2 | 34.1 | -6.0 |
| CCC(=N)OC + hydrogen, [H][H] → CCC(N)OC | hydrogenation of the C=N bond | -55.2 | -18.8 | 3.3 |
| CCC(=N)OC + methane, C → ethane, CC + COC(C)=N | exchange of groups with methane | 8.2 | 4.9 | -0.9 |
| CCC(=N)OCC#N + chlorine, ClCl → CCC(=N)OC(Cl)C#N + hydrogen chloride, Cl | chlorination of a saturated carbon | -99.4 | -97.4 | 17.1 |
| CCC(=N)OCC#N + hydrogen, [H][H] → CCC(N)OCC#N | hydrogenation of the C=N bond | -62.7 | -26.4 | 4.6 |
| CCC(=N)OCS + chlorine, ClCl → CCC(=N)OC(S)Cl + hydrogen chloride, Cl | chlorination of a saturated carbon | -109.7 | -107.2 | 18.8 |
| CCC(=N)OCS + hydrogen, [H][H] → CCC(N)OCS | hydrogenation of the C=N bond | -53.8 | -17.4 | 3.0 |
| CCCC(=N)OCS + hydrogen, [H][H] → CCCC(N)OCS | hydrogenation of the C=N bond | -51.0 | -16.7 | 2.9 |
| CCCC(=N)OCS + chlorine, ClCl → CCC(Cl)C(=N)OCS + hydrogen chloride, Cl | chlorination of a saturated carbon | -114.0 | -112.6 | 19.7 |
| CCCOC(=N)CCC + chlorine, ClCl → CCCC(=N)OC(Cl)CC + hydrogen chloride, Cl | chlorination of a saturated carbon | -132.4 | -131.5 | 23.0 |
| CCCOC(=N)CCC + methane, C → ethane, CC + CCCC(=N)OCC | exchange of groups with methane | 10.4 | 5.5 | -1.0 |